**Computed reaction enthalpies from bond strengths (gas phase, 298.15 K, bond dissociation enthalpies in kcal/mol, ±0.6 kcal/mol)**

BrC=CCCc1ccccc1 + CCl (chloromethane) -> C (methane) + ClC(CC=CBr)c1ccccc1
Broken: H-C in BrC=CCCc1ccccc1 88.1, C-Cl in CCl (chloromethane) 83.6
Formed: H-C in C (methane) 104.7, C-Cl in ClC(CC=CBr)c1ccccc1 72.8
ΔH = 171.7 - 177.5 = -5.8 kcal/mol